Calculated conformers (isolated molecules, atoms numbered as in the SMILES, hydrogens last, ±0.1 kcal/mol)

CC(=O)C/C(CB(O)O)=N/O

conformer	shape	energy above the lowest (kcal/mol)
1	C1-C2-C4-C5 -170°; C2-C4-C5-C6 70°; C4-C5-C6-B7 -120°; C5-C6-B7-O8 -142°; C6-B7-O8-H19 -177°; hydrogen bond O9-H···O3 1.90 Å	0.00
2	C1-C2-C4-C5 -85°; C2-C4-C5-C6 -71°; C4-C5-C6-B7 -104°; C5-C6-B7-O8 -56°; C6-B7-O8-H19 -1°; hydrogen bond O8-H···O11 1.95 Å	1.86
3	C1-C2-C4-C5 -86°; C2-C4-C5-C6 -56°; C4-C5-C6-B7 99°; C5-C6-B7-O8 -105°; C6-B7-O8-H19 6°; hydrogen bond O9-H···O11 2.06 Å	2.49

CC(=O)C/C(CCO)=N/O

conformer	shape	energy above the lowest (kcal/mol)
1	C1-C2-C4-C5 -86°; C2-C4-C5-C6 -63°; C4-C5-C6-C7 108°; C5-C6-C7-O8 -56°; C6-C7-O8-H20 -60°	0.00
2	C1-C2-C4-C5 -96°; C2-C4-C5-C6 -107°; C4-C5-C6-C7 68°; C5-C6-C7-O8 -72°; C6-C7-O8-H20 85°; hydrogen bond O8-H···O3 1.88 Å	0.11
3	C1-C2-C4-C5 -99°; C2-C4-C5-C6 -57°; C4-C5-C6-C7 -62°; C5-C6-C7-O8 61°; C6-C7-O8-H20 36°; hydrogen bond O8-H···O3 2.04 Å	0.66
4	C1-C2-C4-C5 -168°; C2-C4-C5-C6 63°; C4-C5-C6-C7 31°; C5-C6-C7-O8 -67°; C6-C7-O8-H20 -52°	0.97
5	C1-C2-C4-C5 -59°; C2-C4-C5-C6 -80°; C4-C5-C6-C7 34°; C5-C6-C7-O8 64°; C6-C7-O8-H20 -156°	1.18

CC(=O)C/C(CNC(C)=O)=N/O

conformer	shape	energy above the lowest (kcal/mol)
1	C1-C2-C4-C5 -177°; C2-C4-C5-C6 63°; C4-C5-C6-N7 110°; C5-C6-N7-C8 -74°; C6-N7-C8-C9 174°	0.00
2	C1-C2-C4-C5 -180°; C2-C4-C5-C6 64°; C4-C5-C6-N7 111°; C5-C6-N7-C8 -73°; C6-N7-C8-C9 174°	0.00
3	C1-C2-C4-C5 -175°; C2-C4-C5-C6 -68°; C4-C5-C6-N7 3°; C5-C6-N7-C8 -80°; C6-N7-C8-C9 178°	0.04

CC(=O)C/C(CNC(C)=O)=N\O

conformer	shape	energy above the lowest (kcal/mol)
1	C1-C2-C4-C5 -153°; C2-C4-C5-C6 -102°; C4-C5-C6-N7 54°; C5-C6-N7-C8 -98°; C6-N7-C8-C9 173°	0.00
2	C1-C2-C4-C5 159°; C2-C4-C5-C6 -62°; C4-C5-C6-N7 -67°; C5-C6-N7-C8 88°; C6-N7-C8-C9 179°	0.92
3	C1-C2-C4-C5 -89°; C2-C4-C5-C6 -86°; C4-C5-C6-N7 63°; C5-C6-N7-C8 118°; C6-N7-C8-C9 -176°; hydrogen bond N7-H···O3 2.14 Å	2.76
4	C1-C2-C4-C5 -94°; C2-C4-C5-C6 -64°; C4-C5-C6-N7 -32°; C5-C6-N7-C8 -88°; C6-N7-C8-C9 178°	2.76

CC(=O)C/C(CO)=N/O

conformer	shape	energy above the lowest (kcal/mol)
1	C1-C2-C4-C5 -151°; C2-C4-C5-C6 -70°; C4-C5-C6-O7 -2°; C5-C6-O7-H17 67°; C5-N8-O9-H18 -179°; hydrogen bond O7-H···O3 2.00 Å	0.00
2	C1-C2-C4-C5 -114°; C2-C4-C5-C6 -73°; C4-C5-C6-O7 -10°; C5-C6-O7-H17 64°; C5-N8-O9-H18 -178°; hydrogen bond O7-H···O3 1.95 Å	0.01
3	C1-C2-C4-C5 -176°; C2-C4-C5-C6 -63°; C4-C5-C6-O7 -117°; C5-C6-O7-H17 -61°; C5-N8-O9-H18 179°; hydrogen bond O7-H···O9 2.09 Å	2.10
4	C1-C2-C4-C5 -46°; C2-C4-C5-C6 -61°; C4-C5-C6-O7 117°; C5-C6-O7-H17 62°; C5-N8-O9-H18 -179°; hydrogen bond O7-H···O9 2.09 Å	2.35

CC(=O)C/C(CS(C)(=O)=O)=N/O

conformer	shape	energy above the lowest (kcal/mol)
1	C1-C2-C4-C5 180°; C2-C4-C5-C6 -65°; C4-C5-C6-S7 -81°; C5-C6-S7-C8 -65°; C5-N11-O12-H23 175°	0.00
2	C1-C2-C4-C5 154°; C2-C4-C5-C6 -93°; C4-C5-C6-S7 67°; C5-C6-S7-C8 59°; C5-N11-O12-H23 -178°	0.14
3	C1-C2-C4-C5 162°; C2-C4-C5-C6 -53°; C4-C5-C6-S7 -49°; C5-C6-S7-C8 -177°; C5-N11-O12-H23 -178°	1.49